Conformers (calculated, isolated molecules, atoms numbered as in the SMILES, hydrogens last, ±0.4 kJ/mol)

C#C[C@@H]1CCc2cc(C(N)=O)ncc2C1:

conformer: shape | relative energy (kJ/mol)
1: C7-C8-C9-N10 180°; C8-C9-N10-H23 0° | 0.0
2: C7-C8-C9-N10 -180°; C8-C9-N10-H23 1° | 0.3

C#C[C@@H]1CCc2ccc(C(C)C)nc21:

1: C8-C9-C10-C11 -118° | 0.0
2: C8-C9-C10-C11 62° | 4.1
3: C8-C9-C10-C11 62° | 4.9

C#C[C@@H]1CCc2ccc3ccc(CC)cc3c2CC1:

1: C11-C12-C13-C14 75° | 0.0
2: C11-C12-C13-C14 -75° | 0.3
3: C11-C12-C13-C14 178° | 1.9
4: C11-C12-C13-C14 -177° | 2.3

C#C[C@@H]1CCc2ccc3cn[nH]c3c2C1:

1: differs in other angles | 0.0
2: differs in other angles | 1.8
3: differs in other angles | 17.4

C#C[C@@H]1CN(C(=O)[C@@H]2CCCN2)[C@@](S)(CN)N[C@@H]([N+](=O)[O-])C[C@@H]1S:

1: C4-N5-C6-O7 -143°; N5-C6-C8-C9 160°; N5-C13-S14-H37 53°; N5-C13-C15-N16 59°; C13-C15-N16-H40 -86°; hydrogen bond N17-H···N16 2.22 Å | 0.0
2: C4-N5-C6-O7 -150°; N5-C6-C8-C9 -120°; N5-C13-S14-H37 64°; N5-C13-C15-N16 175°; C13-C15-N16-H40 86° | 11.0
3: C4-N5-C6-O7 166°; N5-C6-C8-C9 80°; N5-C13-S14-H37 -54°; N5-C13-C15-N16 57°; C13-C15-N16-H40 149°; hydrogen bond N16-H···O7 2.18 Å | 12.1
4: C4-N5-C6-O7 150°; N5-C6-C8-C9 -131°; N5-C13-S14-H37 153°; N5-C13-C15-N16 -176°; C13-C15-N16-H40 173°; hydrogen bond N17-H···O7 2.16 Å | 12.4
5: C4-N5-C6-O7 -148°; N5-C6-C8-C9 -97°; N5-C13-S14-H37 56°; N5-C13-C15-N16 49°; C13-C15-N16-H40 -158°; hydrogen bond N12-H···O7 2.15 Å; hydrogen bond N17-H···O21 2.02 Å | 15.5

C#C[C@@H]1CN(C(=O)[C@@H]2CCCN2)[C@@](S)(CN)N[C@@H]([N+](=O)[O-])C[C@H]1S:

1: C4-N5-C6-O7 144°; N5-C6-C8-C9 -109°; N5-C13-S14-H37 57°; N5-C13-C15-N16 174°; C13-C15-N16-H40 50°; hydrogen bond N12-H···O7 2.28 Å | 0.0
2: C4-N5-C6-O7 163°; N5-C6-C8-C9 -68°; N5-C13-S14-H37 55°; N5-C13-C15-N16 53°; C13-C15-N16-H40 -87°; hydrogen bond N12-H···O7 2.02 Å | 12.3
3: C4-N5-C6-O7 134°; N5-C6-C8-C9 -132°; N5-C13-S14-H37 60°; N5-C13-C15-N16 170°; C13-C15-N16-H40 -167° | 21.4
4: C4-N5-C6-O7 -159°; N5-C6-C8-C9 53°; N5-C13-S14-H37 -145°; N5-C13-C15-N16 172°; C13-C15-N16-H40 -164°; hydrogen bond N17-H···N16 2.10 Å | 22.5
5: C4-N5-C6-O7 136°; N5-C6-C8-C9 -41°; N5-C13-S14-H37 58°; N5-C13-C15-N16 170°; C13-C15-N16-H40 73°; hydrogen bond N17-H···N16 2.23 Å | 30.6